**Bond lengths and angles (calculated, isolated molecules, atoms numbered as in the SMILES, hydrogens last)**

CC(C)[C@@H]1C[C@@H](C(=O)O)C(=O)O1

bond     length (Å)
C1-C2    1.524
C2-C3    1.524
C2-C4    1.523
C4-C5    1.535
C5-C6    1.520
C6-C7    1.524
C7=O8    1.199
C7-O9    1.333
C6-C10   1.514
C10=O11  1.207
C10-O12  1.330
O12-C4   1.456

angle       value (degrees)
C1-C2-C3    111.3
C1-C2-C4    113.1
C3-C2-C4    109.9
C2-C4-C5    116.4
C2-C4-O12   109.0
C5-C4-O12   105.4
C4-C5-C6    103.7
C5-C6-C7    115.0
C5-C6-C10   104.0
C7-C6-C10   113.8
C6-C7-O8    121.8
C6-C7-O9    115.6
O8-C7-O9    122.6
C6-C10-O11  126.2

CC(C)[C@@H]1C[C@@H](C(=O)O)OC1=O

bond     length (Å)
C1-C2    1.523
C2-C3    1.524
C2-C4    1.529
C4-C5    1.526
C5-C6    1.535
C6-C7    1.516
C7=O8    1.199
C7-O9    1.346
C6-O10   1.419
O10-C11  1.366
C11=O12  1.193
C11-C4   1.518

angle       value (degrees)
C1-C2-C3    111.0
C1-C2-C4    110.3
C3-C2-C4    112.9
C2-C4-C5    117.5
C2-C4-C11   112.6
C5-C4-C11   102.7
C4-C5-C6    101.7
C5-C6-C7    109.9
C5-C6-O10   105.7
C7-C6-O10   109.6
C6-C7-O8    125.2
C6-C7-O9    110.7
O8-C7-O9    124.0
C6-O10-C11  110.3

CC(C)[C@@H]1C[C@H](C(=O)O)OC1=O

bond     length (Å)
C1-C2    1.523
C2-C3    1.524
C2-C4    1.528
C4-C5    1.525
C5-C6    1.529
C6-C7    1.517
C7=O8    1.198
C7-O9    1.337
C6-O10   1.436
O10-C11  1.374
C11=O12  1.191
C11-C4   1.516

angle       value (degrees)
C1-C2-C3    111.0
C1-C2-C4    110.3
C3-C2-C4    112.7
C2-C4-C5    118.0
C2-C4-C11   112.7
C5-C4-C11   102.8
C4-C5-C6    101.9
C5-C6-C7    112.7
C5-C6-O10   105.6
C7-C6-O10   110.1
C6-C7-O8    121.1
C6-C7-O9    116.0
O8-C7-O9    122.9
C6-O10-C11  110.3

CC(C)[C@@H]1C[C@@H](C(N)=O)OC1=O

bond     length (Å)
C1-C2    1.525
C2-C3    1.524
C2-C4    1.529
C4-C5    1.526
C5-C6    1.523
C6-C7    1.526
C7-N8    1.350
C7=O9    1.215
C6-O10   1.435
O10-C11  1.370
C11=O12  1.195
C11-C4   1.521

angle       value (degrees)
C1-C2-C3    110.0
C1-C2-C4    110.2
C3-C2-C4    111.5
C2-C4-C5    116.2
C2-C4-C11   114.1
C5-C4-C11   102.1
C4-C5-C6    102.1
C5-C6-C7    111.8
C5-C6-O10   105.2
C7-C6-O10   111.5
C6-C7-N8    115.5
C6-C7-O9    120.1
N8-C7-O9    124.4
C6-O10-C11  110.0